Distorted molecules: calculated positions (Å) and forces (meV/Å, ±9); atoms in the order of the SMILES, hydrogens last

COS(=O)(=O)c1cccc(CO)c1:

Energy above the relaxed shape: 3211 meV

atom  x (Å)   y (Å)   z (Å)   Fx (meV/Å)  Fy (meV/Å)  Fz (meV/Å)
C1    -2.820  1.159   1.699   -2635       -9834       -1306
O2    -2.492  1.679   0.530   1464        1803        -4801
S3    -2.324  0.751   -0.789  -140        -893        -487
O4    -2.067  1.555   -1.937  91          587         1336
O5    -3.364  -0.195  -0.876  -1547       -320        538
C6    -0.940  -0.206  -0.447  6224        2051        -119
C7    -0.738  -1.433  0.152   -5306       -1161       -196
C8    0.454   -2.048  0.450   -3927       -3213       1283
C9    1.561   -1.467  0.140   3605        3474        -1628
C10   1.611   -0.212  -0.506  -3318       1377        639
C11   2.898   0.482   -0.734  -359        2674        -2398
O12   3.916   -0.358  -0.444  6163        542         599
C13   0.362   0.486   -0.749  -287        -2182       483
H14   -3.976  0.560   1.580   3275        1526        517
H15   -2.948  1.846   2.347   -609        4828        4461
H16   -2.069  0.338   2.051   -1236       1434        -441
H17   -1.726  -2.002  0.283   1589        630         226
H18   0.403   -3.067  0.905   161         1089        -360
H19   2.484   -1.846  0.403   1719        -1043       377
H20   3.001   0.669   -1.842  -642        401         727
H21   2.965   1.517   -0.236  -259        -1496       -342
H22   4.885   0.148   -0.639  -4231       -2107       810
H23   0.323   1.473   -1.202  201         -167        84

CC(=O)OC/N=C\N(C)C:

Energy above the relaxed shape: 10018 meV

atom  x (Å)   y (Å)   z (Å)   Fx (meV/Å)  Fy (meV/Å)  Fz (meV/Å)
C1    0.897   -3.961  -0.457  1044        3178        2739
C2    0.187   -2.681  -0.073  37336       -19667      4676
O3    -0.613  -2.151  -0.204  -34224      19883       -5481
O4    1.515   -1.869  0.487   -3318       -1615       -188
C5    0.932   -0.573  0.676   5972        -1499       -989
N6    1.278   0.126   -0.476  -3536       4884        -3098
C7    0.499   1.189   -0.793  -743        -5458       9732
N8    -0.623  1.859   -0.197  362         -527        2435
C9    -1.431  2.836   -1.011  84          -2316       6991
C10   -0.881  1.893   1.355   14678       4964        -7259
H11   1.652   -3.854  -1.150  1283        1322        -1822
H12   0.220   -4.523  -0.845  -3994       -4469       -1934
H13   1.474   -4.298  0.360   -182        -786        1239
H14   1.707   -0.283  1.290   441         1553        3091
H15   -0.032  -0.634  0.940   -3239       368         1376
H16   0.488   1.580   -1.613  1407        3907        -9742
H17   -2.409  2.520   -0.961  -2192       -855        -642
H18   -1.441  3.764   -0.535  198         1633        1267
H19   -1.087  3.049   -1.872  2499        492         -6421
H20   0.111   1.473   1.899   -1913       968         -1567
H21   -0.940  2.823   1.745   -337        3345        480
H22   -1.484  1.392   1.703   -11629      -9306       5122